Computed reaction enthalpies from bond strengths (isolated molecules, 298.15 K, bond dissociation enthalpies in kcal/mol, ±0.5 kcal/mol)

COCC=CC(=O)CO + hydrogen chloride, Cl -> O=C(C=CCl)CO + dimethyl ether, COC
Broken: C-C in COCC=CC(=O)CO 98.7, Cl-H in hydrogen chloride, Cl 103.0
Formed: C-Cl in O=C(C=CCl)CO 94.4, C-H in dimethyl ether, COC 96.1
ΔH = 201.7 - 190.5 = 11.2 kcal/mol

COCC=CC(=O)CS + chloromethane, CCl -> dimethyl ether, COC + O=C(C=CCCl)CS
Broken: O-C in COCC=CC(=O)CS 68.2, C-Cl in chloromethane, CCl 83.6
Formed: O-C in dimethyl ether, COC 83.5, C-Cl in O=C(C=CCCl)CS 65.7
ΔH = 151.8 - 149.2 = 2.6 kcal/mol

CSCC(=O)C=CCO + chlorine, ClCl -> CSCC(=O)Cl + OCC=CCl
Broken: C-C in CSCC(=O)C=CCO 97.6, Cl-Cl in chlorine, ClCl 57.8
Formed: C-Cl in CSCC(=O)Cl 83.4, C-Cl in OCC=CCl 94.9
ΔH = 155.4 - 178.3 = -22.9 kcal/mol

CSCC=CC(=O)CN + hydrogen fluoride, F -> fluoromethane, CF + NCC(=O)C=CCS
Broken: C-S in CSCC=CC(=O)CN 75.2, F-H in hydrogen fluoride, F 136.3
Formed: C-F in fluoromethane, CF 110.3, S-H in NCC(=O)C=CCS 87.8
ΔH = 211.5 - 198.1 = 13.4 kcal/mol

N#CCC=CC(=O)CN + hydrogen fluoride, F -> NCF + N#CCC=CC=O
Broken: C-C in N#CCC=CC(=O)CN 78.0, F-H in hydrogen fluoride, F 136.3
Formed: C-F in NCF 113.6, C-H in N#CCC=CC=O 90.4
ΔH = 214.3 - 204.0 = 10.3 kcal/mol

NCC(=O)C=CCBr + chloromethane, CCl -> methane, C + NC(Cl)C(=O)C=CCBr
Broken: H-C in NCC(=O)C=CCBr 74.0, C-Cl in chloromethane, CCl 83.6
Formed: H-C in methane, C 104.7, C-Cl in NC(Cl)C(=O)C=CCBr 61.8
ΔH = 157.6 - 166.5 = -8.9 kcal/mol